A relaxed molecule: calculated positions (Å); atoms in the order of the SMILES, hydrogens last

N#CC[C@H](O)[C@@H](O)CBr

atom	x (Å)	y (Å)	z (Å)
N1	-2.713	-0.337	-2.086
C2	-1.812	0.323	-1.792
C3	-0.672	1.128	-1.356
C4	-0.277	0.812	0.093
O5	0.714	1.716	0.521
C6	0.212	-0.628	0.234
O7	1.426	-0.677	-0.494
C8	0.413	-0.967	1.694
Br9	1.167	-2.752	1.869
H10	0.174	0.937	-2.014
H11	-0.930	2.183	-1.424
H12	-1.143	0.962	0.737
H13	1.544	1.412	0.139
H14	-0.527	-1.308	-0.199
H15	1.841	-1.528	-0.324
H16	1.113	-0.289	2.170
H17	-0.531	-0.982	2.230

Bonds of each atom but hydrogen, with their lengths:
N1: C2 1.155
C2: N1 1.155, C3 1.462
C3: C2 1.462, C4 1.535, H10 1.089, H11 1.088
C4: C3 1.535, O5 1.408, C6 1.527, H12 1.090
O5: C4 1.408, H13 0.963
C6: C4 1.527, O7 1.416, C8 1.512, H14 1.094
O7: C6 1.416, H15 0.962
C8: C6 1.512, Br9 1.946, H16 1.085, H17 1.086
Br9: C8 1.946

Angles: N1–C2–C3 177°, C2–C3–C4 112°, C3–C4–O5 110°, C3–C4–C6 111°, O5–C4–C6 111°, C4–C6–O7 105°, C4–C6–C8 110°, O7–C6–C8 112°, C6–C8–Br9 110°